## Geometry and vibrations of CC(C)NCn1c(NN)ccc1[C@H](O)c1ncncn1, C12H19N7O, calculated (isolated molecules, Å, at the energy minimum)

39
CC(C)NCn1c(NN)ccc1[C@H](O)c1ncncn1
C -1.730 -1.576 1.739
C -1.131 -0.231 1.359
C -1.706 0.874 2.227
N 0.319 -0.251 1.547
C 1.061 -1.154 0.713
N 0.777 -1.065 -0.726
C 0.228 -2.091 -1.463
N 0.004 -3.346 -0.868
N 1.127 -4.245 -0.933
C 0.041 -1.662 -2.757
C 0.501 -0.324 -2.814
C 0.952 0.017 -1.561
C 1.546 1.325 -1.154
O 2.671 1.136 -0.326
C 0.575 2.309 -0.521
N 1.028 3.006 0.521
C 0.192 3.935 0.986
N -1.017 4.195 0.504
C -1.364 3.425 -0.531
N -0.618 2.478 -1.090
H -1.485 -1.808 2.776
H -1.362 -2.380 1.104
H -2.815 -1.538 1.638
H -1.385 -0.024 0.309
H -2.784 0.947 2.088
H -1.503 0.667 3.278
H -1.271 1.844 1.983
H 0.706 0.681 1.493
H 0.816 -2.179 0.980
H 2.120 -0.975 0.871
H -0.765 -3.809 -1.328
H 1.695 -4.072 -0.114
H 1.693 -4.009 -1.742
H -0.360 -2.254 -3.562
H 0.510 0.327 -3.671
H 1.842 1.813 -2.093
H 2.710 1.899 0.266
H 0.529 4.523 1.829
H -2.344 3.593 -0.958

Harmonic vibrations (cm^-1): 32, 39, 52, 61, 76, 93, 97, 105, 157, 165, 188, 214, 233, 241, 259, 286, 300, 335, 343, 362, 372, 396, 435, 442, 470, 481, 495, 523, 574, 638, 664, 693, 701, 703, 719, 751, 767, 784, 818, 831, 843, 861, 900, 934, 944, 954, 971, 981, 1001, 1011, 1040, 1045, 1088, 1110, 1125, 1150, 1154, 1184, 1190, 1196, 1216, 1223, 1225, 1277, 1285, 1298, 1306, 1319, 1332, 1343, 1378, 1389, 1401, 1411, 1419, 1421, 1423, 1432, 1467, 1474, 1484, 1491, 1495, 1510, 1515, 1521, 1530, 1550, 1587, 1606, 1612, 1681, 2956, 2978, 3034, 3038, 3101, 3111, 3114, 3122, 3126, 3158, 3194, 3196, 3239, 3253, 3446, 3551, 3552, 3572, 3730
Zero-point energy: 859.3 kJ/mol
Entropy at 298.15 K (vibrations below 60 cm^-1 counted as 60): 594.0 J/(mol K)
Rotational constants (GHz): 0.573, 0.268, 0.228